Calculated positions (Å) and forces (eV/Å, ±0.009), a distorted molecule. Atoms in the order of the SMILES, hydrogens last

# C#C[C@@](O)(CBr)OC

Energy above the relaxed shape: 7.909 eV

atom x y z Fx Fy Fz
C1 2.173 -0.453 1.517 9.693 -1.042 5.623
C2 1.197 -0.342 0.995 -14.766 1.700 -7.300
C3 -0.387 -0.080 0.322 6.858 7.658 -1.363
O4 -1.066 -1.098 0.295 -3.937 -7.102 2.475
C5 -0.913 1.301 0.967 -8.745 -18.127 6.391
Br6 -2.710 1.528 0.423 -1.297 0.254 -0.613
O7 -0.328 0.361 -1.026 4.358 -0.954 -2.774
C8 0.687 -0.600 -1.965 -4.862 -12.536 24.134
H9 2.958 -0.525 2.185 1.180 -0.159 0.417
H10 -1.970 -0.928 0.018 -0.157 0.270 -0.115
H11 -1.101 0.981 2.051 0.974 1.303 -1.202
H12 -0.521 2.022 0.772 8.808 14.363 -3.723
H13 0.764 -0.253 -2.676 1.300 11.080 -22.144
H14 1.721 -0.771 -1.570 -1.239 0.422 0.553
H15 0.073 -1.667 -1.946 1.832 2.867 -0.360